Computed bond dissociation enthalpies (isolated molecules, 298.15 K, machine-learned potential, ±0.4 kcal/mol)

C#CC=C=C:

bond: radicals formed; bond dissociation enthalpy (kcal/mol)
C-H: [C]#CC=C=C + [H]; 130.5
C-C: [C]#C + [CH]=C=C; 115.2
C-H: [CH]=C=CC#C + [H]; 85.4
C-H: C#C[C]=C=C + [H]; 83.2

C#CC=C=CCC(=O)O:

C-H: [C]#CC=C=CCC(=O)O + [H]; 130.6
C-C: [C]#C + [CH]=C=CCC(=O)O; 114.5
O-H: C#CC=C=CCC([O])=O + [H]; 110.1
C-O: C#CC=C=CC[C]=O + [OH]; 109.1
C-H: C#CC=C=[C]CC(=O)O + [H]; 84.7
C-H: C#CC=C=C[CH]C(=O)O + [H]; 83.2
C-H: C#C[C]=C=CCC(=O)O + [H]; 82.7
C-C: C#CC=C=C[CH2] + O=[C]O; 79.6
C-C: [CH]=C=CC#C + [CH2]C(=O)O; 70.1

C#CCC=C=CC:

C-H: [C]#CCC=C=CC + [H]; 133.3
C-C: [C]#C + [CH2]C=C=CC; 111.2
C-H: C#CC[C]=C=CC + [H]; 89.8
C-H: C#CCC=C=C[CH2] + [H]; 89.0
C-H: C#CCC=C=[C]C + [H]; 87.3
C-C: [CH]=C=CCC#C + [CH3]; 79.9
C-H: C#C[CH]C=C=CC + [H]; 79.2
C-C: C#C[CH2] + [CH]=C=CC; 66.9

C#CCC=C=CC#N:

C-H: [C]#CCC=C=CC#N + [H]; 133.7
C-C: [C]#C + [CH2]C=C=CC#N; 111.4
C-C: [CH]=C=CCC#C + [C]#N; 108.8
C-H: C#CCC=C=[C]C#N + [H]; 87.3
C-H: C#CC[C]=C=CC#N + [H]; 86.8
C-H: C#C[CH]C=C=CC#N + [H]; 80.1
C-C: C#C[CH2] + [CH]=C=CC#N; 65.1